## Calculated heats of reaction (isolated molecules, 298.15 K, from a machine-learned potential, ±3 kJ/mol)

reaction	type	ΔH (kJ/mol)	Gibbs energy of reaction (kJ/mol)
CP(C)C(=O)C(=O)c1ccc(Cl)s1 + Cl ⇌ CP(C)C(=O)C(=O)c1cccs1 + ClCl	reverse of the chlorination of the aromatic ring	106	104
CP(C)C(O)C(=O)c1cccs1 ⇌ CP(C)C(=O)C(=O)c1cccs1 + [H][H]	reverse of the hydrogenation of the C=O bond	89	50